**Computed geometry (gas phase, Å, at the energy minimum)**

22
C10H9FO2
C -0.29 -1.44 1.31
H 0.33 1.10 1.32
H 0.31 3.49 0.64
C -1.26 2.13 -2.06
O -0.97 -1.88 -0.93
C -1.24 0.80 -1.68
C -0.69 3.06 -1.20
C -0.13 1.38 0.39
O 1.90 -0.71 1.93
C 1.23 -1.57 1.40
F -0.70 4.35 -1.57
C 1.83 -2.81 0.79
H -0.74 -2.42 1.48
H 1.60 -3.66 1.44
C -0.69 0.42 -0.45
C -0.13 2.72 0.01
H 1.38 -3.01 -0.18
H -1.66 0.03 -2.31
H 2.91 -2.70 0.71
H -1.69 2.45 -2.99
H -0.62 -0.73 2.05
C -0.68 -1.03 -0.10

Structure: CC(=O)CC(=O)c1ccc(F)cc1

17
C5H7NO4
C -1.13 0.54 0.51
N 2.83 0.49 -0.99
C -0.53 -0.85 0.33
H 1.42 -0.29 1.08
C -2.62 0.63 0.60
O 0.75 0.13 -2.01
H 1.42 -1.78 0.17
O 3.55 0.03 -0.11
O 3.14 1.29 -1.84
H -3.07 0.26 -0.33
O -0.41 1.51 0.56
C 0.98 -0.78 0.23
C 1.37 -0.05 -1.02
H -2.99 -0.01 1.41
H -2.92 1.65 0.76
H -0.98 -1.31 -0.55
H -0.83 -1.46 1.19

Structure: CC(=O)CCC(=O)[N+](=O)[O-]

25
C11H12O2
H 0.96 4.55 -1.38
C 1.51 3.82 -0.80
C -1.78 -0.94 1.52
H 1.23 3.88 0.25
C 1.27 0.01 -0.64
H 0.83 -0.23 -1.61
H -1.35 -4.22 -0.47
H -1.88 -0.01 2.07
H 2.91 1.19 -1.39
C -1.47 -3.30 0.09
H 2.59 4.01 -0.86
O 0.33 2.21 -2.10
C -0.61 -2.23 -0.14
H 2.43 1.59 0.26
C -2.48 -3.19 1.04
C -0.76 -1.05 0.58
H 1.91 -0.82 -0.36
O -0.01 1.15 1.01
C -2.64 -2.00 1.75
H -3.15 -4.02 1.22
H -3.42 -1.92 2.49
C 1.20 2.43 -1.29
C 0.14 0.12 0.37
H 0.17 -2.33 -0.88
C 2.05 1.31 -0.72

Structure: CC(=O)CCC(=O)c1ccccc1